Calculated positions (pm), a relaxed molecule. Atoms in the order of the SMILES, hydrogens last

## C1CNC1

atom	x (pm)	y (pm)	z (pm)
C1	75.3	-55.8	-29.9
C2	19.2	84.2	-60.8
N3	-110.7	40.1	-5.0
C4	-41.7	-67.8	69.4
H5	63.5	-123.3	-114.2
H6	176.2	-62.4	9.4
H7	15.3	116.4	-164.6
H8	68.7	161.3	-0.7
H9	-158.1	108.3	52.6
H10	-11.6	-39.1	170.5
H11	-96.1	-162.0	73.4

Bonds of each atom but hydrogen, with their lengths:
C1: C2 154.0, C4 153.9, H5 108.6, H6 108.5
C2: C1 154.0, N3 148.1, H7 108.7, H8 109.6
N3: C2 148.1, C4 148.1, H9 101.1
C4: C1 153.9, N3 148.1, H10 109.3, H11 108.9

Angles: C2–C1–C4 86°, C1–C2–N3 88°, C2–N3–C4 90°, C1–C4–N3 88°